## Geometry, computed (gas phase, Å, at the energy minimum)

39
C14H21N3O
H -1.46 -0.30 1.39
C 4.01 -3.09 1.13
H 0.55 -3.66 -1.08
H 0.35 -1.15 -0.90
H -2.60 1.75 1.20
C -0.46 2.86 -1.87
C 0.04 -1.19 0.15
C -0.86 1.18 -0.00
N 3.54 -1.89 1.38
H 1.70 0.11 0.67
H -2.16 -1.66 -0.48
H -0.85 0.77 -2.08
H 0.23 -4.54 0.41
C -0.30 1.42 -1.39
C 1.24 -0.81 1.03
H 0.75 1.13 -1.43
H 0.26 2.87 0.90
H -3.32 3.56 -0.08
C -1.83 2.19 0.58
C -1.90 3.32 -1.68
C -0.43 2.07 1.13
C -2.25 3.42 -0.20
C 0.55 -3.57 0.01
H -2.57 2.60 -2.16
H -0.62 -2.66 1.38
C -1.15 -0.26 0.33
H -0.29 1.63 2.11
H 5.01 -3.42 1.31
H -2.07 4.29 -2.16
H 3.18 -4.87 0.34
H 0.21 3.53 -1.32
N -0.43 -2.56 0.39
O -2.22 -0.70 -0.49
H -1.77 4.31 0.22
H 0.92 -0.62 2.06
H -0.17 2.92 -2.92
C 2.22 -1.93 0.99
N 3.05 -3.91 0.61
C 1.90 -3.17 0.51

Structure: O[C@@H]([C@H]1Cc2nc[nH]c2CN1)[C@@]12CCCC[C@@H]1C2

55
C18H32N2O2S
H -2.57 -1.03 -2.89
H 0.43 -3.43 2.45
C -1.22 -0.40 -1.37
C -1.28 -0.66 1.20
C -1.44 -0.81 3.76
H -0.57 0.11 -2.08
H -2.89 0.58 -2.29
H 0.97 0.18 2.72
C 2.09 2.68 -3.39
C 2.25 1.47 -1.40
C 0.12 -2.39 2.55
H -4.25 -0.17 -0.56
H -1.94 1.00 0.09
C -2.62 -0.43 -1.97
C -1.11 0.30 -0.00
C 4.27 1.74 -2.66
C -1.01 -2.28 3.56
H 5.18 1.23 -2.97
H -4.05 -2.47 0.44
C 0.16 1.18 -0.02
H 0.66 -1.52 0.67
S 0.37 2.16 1.49
H 0.11 1.38 3.68
H 0.99 -1.86 2.94
H 4.55 2.65 -2.11
C -0.26 -1.83 1.17
N -2.69 -1.13 1.19
H -2.50 -0.77 4.03
O 2.34 0.17 0.60
C -3.21 -1.89 0.05
H 1.41 2.85 -4.21
H 3.25 1.24 -4.48
O 1.44 1.76 -2.51
H 3.98 0.51 -1.02
H 3.94 2.88 -4.46
H 2.46 2.42 -0.87
C 1.49 0.53 -0.47
N 3.47 0.83 -1.84
C 3.43 2.13 -3.86
H -0.71 -2.70 4.52
H -2.50 -2.63 -0.35
C -3.72 -0.98 -1.05
H -1.85 -2.88 3.21
H -1.99 0.86 2.50
H 1.30 -0.38 -1.03
H -0.90 -0.40 4.61
H -0.06 1.94 -0.77
H -0.68 -2.63 0.57
C 0.12 0.86 2.72
H 2.25 3.62 -2.86
H -4.45 -1.52 -1.65
C -1.19 0.11 2.54
H 2.34 0.92 1.20
H -0.83 -1.42 -1.30
H -2.85 -1.67 2.03

Structure: O[C@@H]([C@@H]1SC[C@@H]2CCCC[C@@]23NCCCC[C@H]13)[C@H]1NCCCO1

55
C18H32N2O2S
H 3.25 0.03 -0.34
C 4.39 1.46 1.44
H -0.73 -0.58 -2.09
N 3.64 1.83 -1.26
C -1.55 -0.41 2.93
H -0.28 1.33 2.92
C -2.59 -1.11 2.05
H -4.90 -1.10 -1.83
C -3.38 -2.63 -1.68
C -1.85 -0.68 -0.30
H 5.06 3.32 0.62
H -0.33 -3.21 -0.67
N -2.07 -1.64 0.79
C -1.29 1.06 2.60
O 1.25 0.70 -2.00
S 1.05 -1.52 0.23
H -3.10 -3.30 -0.86
H -1.02 2.45 1.00
H -1.00 1.14 -0.89
H -3.44 -0.45 1.85
H 1.08 2.14 -0.52
H 2.04 1.00 -2.46
H -3.05 0.35 -1.73
C -1.15 -1.39 -1.49
C -1.49 1.48 1.13
H -1.86 -0.48 3.98
C -4.14 -1.42 -1.12
H 0.81 0.52 1.28
H -1.59 -3.03 -2.83
O 3.03 1.55 1.03
C 5.29 2.26 0.52
H -1.96 1.69 3.19
C 0.55 0.24 0.26
H -1.19 -2.09 1.01
C -2.12 -2.18 -2.40
H 0.64 -2.47 -1.94
H -2.99 -1.96 2.61
H -3.72 0.44 -0.12
H 4.42 1.84 2.46
C -0.96 0.55 0.03
C -3.22 -0.23 -0.82
H -4.66 -1.72 -0.20
H -0.62 -0.98 2.84
H -4.01 -3.20 -2.36
H 6.33 2.12 0.81
C 0.02 -2.26 -1.07
C 2.89 1.06 -0.29
H 3.30 2.79 -1.23
C 5.06 1.82 -0.92
H 4.70 0.41 1.45
C 1.41 1.10 -0.65
H 5.42 0.80 -1.06
H -2.55 1.65 0.95
H 5.60 2.45 -1.63
H -2.41 -1.54 -3.24

Structure: O[C@@H]([C@@H]1SC[C@H]2CCCC[C@@]23NCCCC[C@@H]13)[C@H]1NCCCO1

24
C8H11F3O2
C -1.57 -0.57 -1.06
H -1.62 -1.40 -0.36
F 2.26 -2.80 1.85
H -1.98 -0.87 -2.02
F 2.57 -0.69 2.14
H 1.81 0.25 -0.46
H -0.95 2.16 -1.83
H 0.30 -0.05 -2.19
H -2.33 0.80 0.51
F 3.17 -1.62 0.29
O -0.13 -1.46 1.61
C -2.17 0.77 -0.57
H 0.71 -2.15 -0.10
C 0.81 0.00 -0.08
C 0.86 -1.35 0.63
H -0.26 -0.57 1.95
C 2.22 -1.62 1.24
C -0.87 1.50 -0.97
H 0.77 2.70 -0.20
H -0.67 2.69 0.86
C -0.07 2.10 0.17
O 0.43 0.97 0.89
H -3.07 1.10 -1.07
C -0.20 0.12 -1.23

Structure: O[C@@H]([C@@H]1OC[C@@H]2CC[C@@H]21)C(F)(F)F

24
C8H11F3O2
C -0.27 1.44 1.00
C 0.30 -1.47 -1.23
H -0.30 2.87 -0.68
F 0.14 -2.98 -3.04
C -0.22 -0.18 2.37
C -0.41 -0.34 -0.49
H -1.49 -0.50 -0.48
C 0.15 1.34 2.49
C -0.45 -1.92 -2.48
H 0.35 -0.90 2.95
C 0.22 1.99 -0.30
F -0.53 -0.96 -3.40
C 0.14 -0.01 0.87
F -1.71 -2.28 -2.16
H -1.37 1.47 0.99
H -0.39 1.94 3.21
H 1.29 2.16 -0.32
O 1.61 -1.11 -1.57
H 1.22 1.46 2.62
H 0.34 -2.34 -0.58
H 1.23 -0.04 0.80
O -0.11 0.90 -1.21
H -1.29 -0.33 2.52
H 1.55 -0.21 -1.89

Structure: O[C@@H]([C@@H]1OC[C@@H]2CC[C@H]21)C(F)(F)F

24
C8H11F3O2
H 1.43 -1.90 1.08
H -0.45 1.72 -1.09
H 1.19 1.06 0.66
F 2.07 1.61 -1.58
C 0.62 0.14 0.71
H -0.93 1.06 2.09
O -1.12 0.45 -2.58
H -2.49 -0.99 1.05
F 1.59 0.19 -3.12
H -0.64 -1.92 2.41
C 0.15 -0.33 -0.66
H 2.10 -0.66 2.15
O -1.07 -1.03 -0.41
H -1.56 -0.31 -2.20
F 0.86 2.21 -3.25
C 1.10 1.21 -2.41
C -1.76 -0.31 0.62
C -0.08 -0.98 2.45
C 1.22 -0.97 1.60
H 0.07 -0.71 3.49
C -0.14 0.82 -1.64
H 0.82 -1.05 -1.13
C -0.68 0.14 1.58
H -2.29 0.54 0.18

Structure: O[C@@H]([C@@H]1OC[C@H]2CC[C@H]21)C(F)(F)F